Computed conformers (gas phase, atoms numbered as in the SMILES, hydrogens last, machine-learned potential, ±0.004 eV):

CN(C)[C@@H]1C[C@@H]([N+](=O)[O-])[C@@H](CCCc2cnoc2)CN1

conformer: shape, ΔE (eV)
1: C1-N2-C4-C5 176°; C5-C6-N7-O8 7°; C6-C10-C11-C12 -173°; C10-C11-C12-C13 172°; C11-C12-C13-C14 176°; N2 on C4 axial; N7 on C6 equatorial; C11 on C10 axial, 0.000
2: C1-N2-C4-C5 -174°; C5-C6-N7-O8 57°; C6-C10-C11-C12 -166°; C10-C11-C12-C13 178°; C11-C12-C13-C14 -178°; N2 on C4 equatorial; N7 on C6 axial; C11 on C10 equatorial, 0.045
3: C1-N2-C4-C5 -51°; C5-C6-N7-O8 -122°; C6-C10-C11-C12 -173°; C10-C11-C12-C13 56°; C11-C12-C13-C14 57°; N2 on C4 equatorial; N7 on C6 axial; C11 on C10 equatorial, 0.046
4: C1-N2-C4-C5 -172°; C5-C6-N7-O8 -123°; C6-C10-C11-C12 -173°; C10-C11-C12-C13 55°; C11-C12-C13-C14 54°; N2 on C4 equatorial; N7 on C6 axial; C11 on C10 equatorial, 0.047

CN(C)[C@@H]1C[C@H]([N+](=O)[O-])[C@@H](CCCc2cnoc2)CN1

1: C1-N2-C4-C5 -75°; C5-C6-N7-O8 -69°; C6-C10-C11-C12 -174°; C10-C11-C12-C13 176°; C11-C12-C13-C14 -180°; N2 on C4 equatorial; N7 on C6 equatorial; C11 on C10 equatorial, 0.000
2: C1-N2-C4-C5 -50°; C5-C6-N7-O8 113°; C6-C10-C11-C12 -175°; C10-C11-C12-C13 174°; C11-C12-C13-C14 178°; N2 on C4 equatorial; N7 on C6 equatorial; C11 on C10 equatorial, 0.040
3: C1-N2-C4-C5 -168°; C5-C6-N7-O8 133°; C6-C10-C11-C12 -91°; C10-C11-C12-C13 175°; C11-C12-C13-C14 -180°; N2 on C4 equatorial; N7 on C6 equatorial; C11 on C10 equatorial, 0.069
4: C1-N2-C4-C5 -164°; C5-C6-N7-O8 113°; C6-C10-C11-C12 -175°; C10-C11-C12-C13 62°; C11-C12-C13-C14 174°; N2 on C4 equatorial; N7 on C6 equatorial; C11 on C10 equatorial, 0.084
5: C1-N2-C4-C5 -75°; C5-C6-N7-O8 -65°; C6-C10-C11-C12 -99°; C10-C11-C12-C13 98°; C11-C12-C13-C14 59°; N2 on C4 equatorial; N7 on C6 equatorial; C11 on C10 equatorial, 0.093

CC(C)(C)[C@@H]([Si](C)(C)c1ncn[nH]1)S(N)(=O)=O

1: C1-C2-C5-Si6 74°; C2-C5-Si6-C7 -36°; C5-Si6-C9-N10 124°; C2-C5-S14-N15 76°; C5-S14-N15-H36 -105°; hydrogen bond N13-H···O16 2.00 Å, 0.000
2: C1-C2-C5-Si6 -82°; C2-C5-Si6-C7 167°; C5-Si6-C9-N10 -119°; C2-C5-S14-N15 153°; C5-S14-N15-H36 -124°; hydrogen bond N13-H···O17 2.10 Å, 0.001
3: C1-C2-C5-Si6 -50°; C2-C5-Si6-C7 -151°; C5-Si6-C9-N10 -116°; C2-C5-S14-N15 80°; C5-S14-N15-H36 131°; hydrogen bond N13-H···O16 2.18 Å, 0.038
4: C1-C2-C5-Si6 -169°; C2-C5-Si6-C7 -35°; C5-Si6-C9-N10 129°; C2-C5-S14-N15 -53°; C5-S14-N15-H36 131°; hydrogen bond N13-H···O17 2.00 Å, 0.076

C=CNC(=O)NC(=O)OC

1: C1-C2-N3-C4 -180°; C2-N3-C4-O5 0°; N3-C4-N6-C7 0°; C4-N6-C7-O8 0°; N6-C7-O9-C10 180°; hydrogen bond N3-H···O8 1.91 Å, 0.000
2: C1-C2-N3-C4 0°; C2-N3-C4-O5 0°; N3-C4-N6-C7 0°; C4-N6-C7-O8 0°; N6-C7-O9-C10 -180°; hydrogen bond N3-H···O8 1.89 Å, 0.075
3: C1-C2-N3-C4 180°; C2-N3-C4-O5 0°; N3-C4-N6-C7 0°; C4-N6-C7-O8 180°; N6-C7-O9-C10 -180°, 0.190
4: C1-C2-N3-C4 -179°; C2-N3-C4-O5 0°; N3-C4-N6-C7 0°; C4-N6-C7-O8 0°; N6-C7-O9-C10 0°; hydrogen bond N3-H···O8 1.88 Å, 0.321

18
C=CNC(=O)NC(=O)OC conformer 1, 0.000 eV
C 2.265 0.305 2.886
C 1.867 1.064 1.866
N 0.960 0.633 0.899
C 0.583 1.440 -0.122
O 0.970 2.573 -0.309
N -0.339 0.875 -1.022
C -0.903 -0.370 -0.997
O -0.695 -1.231 -0.170
O -1.735 -0.507 -2.035
C -2.382 -1.785 -2.103
H 1.905 -0.704 3.024
H 2.969 0.699 3.600
H 2.215 2.073 1.711
H 0.556 -0.293 0.934
H -0.602 1.493 -1.770
H -1.644 -2.575 -2.197
H -3.010 -1.739 -2.984
H -2.980 -1.951 -1.211

18
C=CNC(=O)NC(=O)OC conformer 2, 0.075 eV
C -2.050 -3.144 0.546
C -2.082 -1.811 0.571
N -1.040 -0.920 0.291
C 0.218 -1.269 -0.064
O 0.649 -2.394 -0.191
N 1.087 -0.183 -0.301
C 0.829 1.156 -0.224
O -0.231 1.661 0.075
O 1.933 1.846 -0.530
C 1.769 3.269 -0.476
H -2.957 -3.674 0.793
H -1.163 -3.697 0.293
H -2.990 -1.288 0.833
H -1.220 0.073 0.347
H 2.017 -0.465 -0.563
H 1.488 3.578 0.526
H 2.736 3.676 -0.746
H 1.007 3.587 -1.181

18
C=CNC(=O)NC(=O)OC conformer 3, 0.190 eV
C -3.208 0.522 -0.329
C -2.416 -0.540 -0.469
N -1.038 -0.501 -0.261
C -0.272 -1.612 -0.409
O -0.696 -2.703 -0.723
N 1.107 -1.471 -0.178
C 1.929 -0.428 0.178
O 3.117 -0.555 0.322
O 1.272 0.733 0.345
C 2.122 1.831 0.716
H -2.825 1.491 -0.040
H -4.267 0.425 -0.504
H -2.779 -1.514 -0.754
H -0.588 0.359 0.002
H 1.600 -2.339 -0.308
H 2.603 1.623 1.666
H 1.464 2.688 0.795
H 2.876 1.990 -0.048

18
C=CNC(=O)NC(=O)OC conformer 4, 0.321 eV
C -0.172 3.564 1.346
C -0.247 2.781 0.270
N -0.104 1.395 0.325
C -0.174 0.636 -0.789
O -0.363 1.037 -1.918
N -0.007 -0.753 -0.590
C 0.219 -1.422 0.588
O 0.308 -0.891 1.668
O 0.345 -2.754 0.494
C 0.244 -3.409 -0.768
H -0.291 4.630 1.241
H 0.006 3.162 2.333
H -0.423 3.159 -0.725
H 0.061 0.912 1.200
H -0.069 -1.251 -1.460
H -0.739 -3.256 -1.213
H 1.029 -3.077 -1.447
H 0.378 -4.463 -0.557

O=C(Nc1cnccn1)N[C@@H]1C[C@@H]2CC[C@]23CCCS[C@@H]3C1

1: O1-C2-N3-C4 -177°; C2-N3-C4-C5 177°; O1-C2-N10-C11 3°; C2-N10-C11-C12 64°; N10 on C11 equatorial; C14 on C13 equatorial; C15 on C16 equatorial; C17 on C16 axial; S20 on C21 equatorial; C15 on C16 axial; C13 on C16 equatorial; C22 on C21 axial; hydrogen bond N10-H···N9 1.94 Å, 0.000
2: O1-C2-N3-C4 -178°; C2-N3-C4-C5 177°; O1-C2-N10-C11 -2°; C2-N10-C11-C12 -76°; N10 on C11 equatorial; C14 on C13 equatorial; C15 on C16 equatorial; C17 on C16 axial; S20 on C21 equatorial; C15 on C16 axial; C13 on C16 equatorial; C22 on C21 axial; hydrogen bond N10-H···N9 1.95 Å, 0.009
3: O1-C2-N3-C4 -3°; C2-N3-C4-C5 15°; O1-C2-N10-C11 -4°; C2-N10-C11-C12 67°; N10 on C11 equatorial; C14 on C13 equatorial; C15 on C16 equatorial; C17 on C16 axial; S20 on C21 equatorial; C15 on C16 axial; C13 on C16 equatorial; C22 on C21 axial, 0.138
4: O1-C2-N3-C4 1°; C2-N3-C4-C5 11°; O1-C2-N10-C11 -9°; C2-N10-C11-C12 -72°; N10 on C11 equatorial; C14 on C13 equatorial; C15 on C16 equatorial; C17 on C16 axial; S20 on C21 equatorial; C15 on C16 axial; C13 on C16 equatorial; C22 on C21 axial, 0.138
5: O1-C2-N3-C4 1°; C2-N3-C4-C5 -8°; O1-C2-N10-C11 10°; C2-N10-C11-C12 -154°; N10 on C11 equatorial; C14 on C13 equatorial; C15 on C16 equatorial; C17 on C16 axial; S20 on C21 equatorial; C15 on C16 axial; C13 on C16 equatorial; C22 on C21 axial, 0.140